Bond dissociation enthalpies, calculated (gas phase, 298.15 K, ±2 kJ/mol)

NCCSCC(F)(F)F

bond: radicals formed; bond dissociation enthalpy (kJ/mol)
- C-F: NCCSC[C](F)F + [F]; 527
- N-H: [NH]CCSCC(F)(F)F + [H]; 422
- C-H: NC[CH]SCC(F)(F)F + [H]; 399
- C-H: NCCS[CH]C(F)(F)F + [H]; 395
- C-C: [CH2]SCCN + F[C](F)F; 383
- C-H: N[CH]CSCC(F)(F)F + [H]; 373
- C-N: [NH2] + [CH2]CSCC(F)(F)F; 356
- C-C: [CH2]N + [CH2]SCC(F)(F)F; 322
- C-S: [CH2]CN + FC(F)(F)C[S]; 317
- C-S: NCC[S] + [CH2]C(F)(F)F; 311

NCN1CCCO1

- N-H: [NH]CN1CCCO1 + [H]; 431
- C-H: NCN1C[CH]CO1 + [H]; 416
- C-H: NCN1CC[CH]O1 + [H]; 398
- C-H: N[CH]N1CCCO1 + [H]; 398
- C-H: NCN1[CH]CCO1 + [H]; 393
- C-N: [NH2] + [CH2]N1CCCO1; 354
- C-N: [CH2]N + C1C[N]OC1; 262

C=CN1CC(N)CC1=O

- C-H: [CH]=CN1CC(N)CC1=O + [H]; 472
- C-H: C=[C]N1CC(N)CC1=O + [H]; 468
- C-N: [CH]=C + NC1C[N]C(=O)C1; 461
- N-H: C=CN1CC([NH])CC1=O + [H]; 421
- C-H: C=CN1CC(N)[CH]C1=O + [H]; 398
- C-H: C=CN1[CH]C(N)CC1=O + [H]; 392
- C-H: C=CN1C[C](N)CC1=O + [H]; 381
- C-N: C=CN1C[CH]CC1=O + [NH2]; 354

OCCC=NCCc1ccccc1

- C-H: OCCC=NCCc1cc[c]cc1 + [H]; 472
- C-H: OCCC=NCCc1c[c]ccc1 + [H]; 471
- C-H: OCCC=NCCc1[c]cccc1 + [H]; 470
- O-H: [O]CCC=NCCc1ccccc1 + [H]; 452
- C-C: [CH2]CN=CCCO + [c]1ccccc1; 438
- C-H: OCC[C]=NCCc1ccccc1 + [H]; 409
- C-O: [OH] + [CH2]CC=NCCc1ccccc1; 408
- C-C: [CH2]CO + [CH]=NCCc1ccccc1; 396
- C-H: O[CH]CC=NCCc1ccccc1 + [H]; 394
- C-H: OCCC=NC[CH]c1ccccc1 + [H]; 393
- C-H: OCCC=N[CH]Cc1ccccc1 + [H]; 382
- C-H: OC[CH]C=NCCc1ccccc1 + [H]; 374
- C-C: [CH2]O + [CH2]C=NCCc1ccccc1; 331
- C-N: [N]=CCCO + [CH2]Cc1ccccc1; 330
- C-C: [CH2]N=CCCO + [CH2]c1ccccc1; 285

COCCCCCN

- C-H: COC[CH]CCCN + [H]; 418
- N-H: COCCCCC[NH] + [H]; 414
- C-H: COCCC[CH]CN + [H]; 413
- C-H: COCC[CH]CCN + [H]; 408
- C-H: [CH2]OCCCCCN + [H]; 402
- C-H: CO[CH]CCCCN + [H]; 398
- C-H: COCCCC[CH]N + [H]; 385
- C-C: [CH2]COC + [CH2]CCN; 374
- C-C: [CH2]CCOC + [CH2]CN; 372
- C-C: [CH2]OC + [CH2]CCCN; 361
- C-O: C[O] + [CH2]CCCCN; 359
- C-N: [CH2]CCCCOC + [NH2]; 356
- C-O: [CH3] + NCCCCC[O]; 349
- C-C: [CH2]CCCOC + [CH2]N; 341

CC(=O)OCN=CCC=O

- C-H: [CH2]C(=O)OCN=CCC=O + [H]; 412
- C-H: CC(=O)OCN=[C]CC=O + [H]; 410
- C-O: C[C]=O + [O]CN=CCC=O; 408
- C-C: [CH3] + O=[C]OCN=CCC=O; 396
- C-H: CC(=O)OCN=CC[C]=O + [H]; 373
- C-H: CC(=O)OCN=C[CH]C=O + [H]; 353
- C-H: CC(=O)O[CH]N=CCC=O + [H]; 352
- C-C: [CH]=NCOC(C)=O + [CH2]C=O; 350
- C-O: CC([O])=O + [CH2]N=CCC=O; 328
- C-N: [CH2]OC(C)=O + [N]=CCC=O; 320
- C-C: [CH2]C=NCOC(C)=O + [CH]=O; 301